Enthalpies of homolysis of CS(=O)(=O)c1cccc(C(=O)NCN)c1, calculated (gas phase, 298.15 K, machine-learned potential, ±0.6 kcal/mol):

bond: radicals formed, enthalpy of homolysis (kcal/mol)
C-S: methyl radical ([CH3]) + NCNC(=O)c1cccc([S](=O)=O)c1, 72.1
C-S: C[S](=O)=O + NCNC(=O)c1c[c]ccc1, 83.0
C-C: CS(=O)(=O)c1c[c]ccc1 + NCN[C]=O, 101.6
C-N: CS(=O)(=O)c1cccc([C]=O)c1 + [NH]CN, 98.1
C-N: CS(=O)(=O)c1cccc(C([NH])=O)c1 + [CH2]N, 91.9
C-N: [CH2]NC(=O)c1cccc(S(C)(=O)=O)c1 + amino radical ([NH2]), 82.6
C-H: [CH2]S(=O)(=O)c1cccc(C(=O)NCN)c1 + hydrogen atom ([H]), 104.3
C-H: CS(=O)(=O)c1[c]ccc(C(=O)NCN)c1 + hydrogen atom ([H]), 114.6
C-H: CS(=O)(=O)c1c[c]cc(C(=O)NCN)c1 + hydrogen atom ([H]), 113.4
C-H: CS(=O)(=O)c1cc[c]c(C(=O)NCN)c1 + hydrogen atom ([H]), 112.1
N-H: CS(=O)(=O)c1cccc(C(=O)[N]CN)c1 + hydrogen atom ([H]), 107.2
C-H: CS(=O)(=O)c1cccc(C(=O)N[CH]N)c1 + hydrogen atom ([H]), 92.6
N-H: CS(=O)(=O)c1cccc(C(=O)NC[NH])c1 + hydrogen atom ([H]), 102.0
C-H: CS(=O)(=O)c1[c]c(C(=O)NCN)ccc1 + hydrogen atom ([H]), 112.5